Relaxed molecules: computed positions (Å); atoms in no particular order

atom  x (Å)   y (Å)   z (Å)
H1    0.385   0.887   1.522
H2    0.398   1.680   -0.827
O3    -1.487  1.823   -0.130
H4    -0.653  0.324   -1.291
C5    1.326   -0.629  0.331
C6    -3.784  2.162   0.274
H7    -0.676  -0.450  1.069
C8    2.618   -0.138  0.509
O9    -2.860  0.048   -0.343
C10   3.544   -2.128  -0.484
C11   3.722   -0.882  0.107
H12   4.719   -0.492  0.258
C13   -2.670  1.216   -0.100
H14   -3.553  2.596   1.249
C15   0.128   0.195   0.719
H16   2.761   0.829   0.975
H17   4.401   -2.708  -0.794
C18   2.258   -2.624  -0.671
C19   -0.364  0.988   -0.480
O20   -5.013  1.491   0.303
H21   2.112   -3.594  -1.126
H22   0.157   -2.268  -0.407
C23   1.157   -1.878  -0.266
H24   -3.801  2.975   -0.455
H25   -4.825  0.577   0.060

Bonds of each atom but hydrogen, with their lengths:
O3: C13 1.330, C19 1.443
C5: C8 1.394, C15 1.505, C23 1.395
C6: C13 1.509, H14 1.092, O20 1.401, H24 1.092
C8: C5 1.394, C11 1.391, H16 1.083
O9: C13 1.208
C10: C11 1.390, H17 1.080, C18 1.391
C11: C8 1.391, C10 1.390, H12 1.081
C13: O3 1.330, C6 1.509, O9 1.208
C15: H1 1.091, C5 1.505, H7 1.089, C19 1.519
C18: C10 1.391, H21 1.081, C23 1.390
C19: H2 1.086, O3 1.443, H4 1.087, C15 1.519
O20: C6 1.401, H25 0.964
C23: C5 1.395, C18 1.390, H22 1.083

Double bond: O9=C13
Aromatic bonds: C5:C8, C5:C23, C8:C11, C10:C11, C10:C18, C18:C23

SMILES: O=C(CO)OCCc1ccccc1

Atoms in the order of the SMILES: O9, C13, C6, O20, O3, C19, C15, C5, C8, C11, C10, C18, C23


atom  x (Å)   y (Å)   z (Å)
B1    0.755   0.180   1.601
C2    -1.322  0.222   -1.491
O3    0.761   -0.730  2.597
H4    -0.373  1.730   -0.312
C5    0.889   1.243   -1.887
H6    -2.282  -1.613  -1.121
C7    -0.062  0.838   -0.858
H8    1.416   -0.660  -0.289
H9    1.173   1.674   2.763
O10   0.992   1.493   1.838
N11   -1.499  -1.018  -0.900
H12   0.494   -1.606  2.286
O13   -2.036  0.716   -2.315
N14   1.671   1.530   -2.688
C15   0.477   -0.247  0.091
C16   -0.533  -1.365  0.019
O17   -0.522  -2.386  0.668

Bonds of each atom but hydrogen, with their lengths:
B1: O3 1.349, O10 1.355, C15 1.594
C2: C7 1.539, N11 1.385, O13 1.197
O3: B1 1.349, H12 0.967
C5: C7 1.459, N14 1.156
C7: C2 1.539, H4 1.091, C5 1.459, C15 1.539
O10: B1 1.355, H9 0.960
N11: C2 1.385, H6 1.008, C16 1.378
O13: C2 1.197
N14: C5 1.156
C15: B1 1.594, C7 1.539, H8 1.094, C16 1.508
C16: N11 1.378, C15 1.508, O17 1.210
O17: C16 1.210

Double bonds: C2=O13, C16=O17
Triple bond: C5#N14

SMILES: N#C[C@H]1C(=O)NC(=O)[C@@H]1B(O)O

Atoms in the order of the SMILES: N14, C5, C7, C2, O13, N11, C16, O17, C15, B1, O10, O3